Reaction enthalpies from bond strengths, computed (gas phase, 298.15 K, bond dissociation enthalpies in kJ/mol, from a machine-learned potential, ±2 kJ/mol)

NC(=O)C1CCCCC1Cl + ammonia (N) -> NCl + carbamoylcyclohexane (NC(=O)C1CCCCC1)
Broken: Cl-C in NC(=O)C1CCCCC1Cl 363.0, N-H in ammonia (N) 448.6
Formed: Cl-N in NCl 256.4, C-H in carbamoylcyclohexane (NC(=O)C1CCCCC1) 415.8
ΔH = 811.6 - 672.2 = 139.4 kJ/mol

OCc1csc(C(F)(F)F)n1 + hydrogen chloride (Cl) -> OC(Cl)c1csc(C(F)(F)F)n1 + hydrogen ([H][H])
Broken: C-H in OCc1csc(C(F)(F)F)n1 346.5, Cl-H in hydrogen chloride (Cl) 431.1
Formed: C-Cl in OC(Cl)c1csc(C(F)(F)F)n1 289.3, H-H in hydrogen ([H][H]) 435.4
ΔH = 777.6 - 724.7 = 52.9 kJ/mol